Calculated dissociation curves (gas phase, molecules kept rigid in the shapes that they have in contact, zero with the same shapes far apart, machine-learned potential, ±0.1 kcal/mol):

[C-]#N and C1CCCC1, N···C:

distance (Å): interaction energy (kcal/mol)
2.92: -5.3
3.12: -7.2
3.32: -7.6
3.52: -7.4
3.72: -6.8
4.02: -5.7
4.32: -4.6
4.82: -3.3
5.32: -2.3
6.32: -1.1
7.32: -0.7
9.32: -0.3

CS and C#N, S···H:

2.21: -1.8
2.41: -3.3
2.61: -3.7
2.81: -3.5
3.01: -3.1
3.31: -2.4
3.61: -1.8
4.11: -1.2
4.61: -0.8
5.61: -0.3
6.61: -0.2
8.61: -0.1